Computed reaction enthalpies from bond strengths (isolated molecules, 298.15 K, bond dissociation enthalpies in kJ/mol, ±1.8 kJ/mol)

CC(N)CC1CC1 + [H][H] (hydrogen) -> C1CC1 (cyclopropane) + CC(C)N: ΔH -31.6 kJ/mol
  broken: C-C in CC(N)CC1CC1 415.6, H-H in [H][H] (hydrogen) 435.4
  formed: C-H in C1CC1 (cyclopropane) 454.7, C-H in CC(C)N 427.9